**Reaction enthalpies from bond strengths (calculated, gas phase, 298.15 K, bond dissociation enthalpies in kcal/mol, ±0.6 kcal/mol)**

CC(=O)Nc1cc(OC(C)=O)ccn1 + N → CC(N)=O + CC(=O)Oc1ccnc(N)c1; broken C-N in CC(=O)Nc1cc(OC(C)=O)ccn1 87.9, N-H in N 107.2; formed C-N in CC(N)=O 98.0, N-H in CC(=O)Oc1ccnc(N)c1 95.6; ΔH 195.1 - 193.6 = 1.5 kcal/mol